# Enthalpies of isomers, calculated (gas phase, 298.15 K, ±1.4 kJ/mol)

## C6H8N2O2

isomer	relative enthalpy (kJ/mol)
COc1nccc(CO)n1	58
COc1cnc(OC)nc1	118
CCc1coc(C(N)=O)n1	0
CC(=O)c1coc(CN)n1	65
CN(C)c1coc(C=O)n1	143
COc1ccnc(CO)n1	53
CC(=O)c1nc(CN)co1	80
OCc1ccnc(CO)n1	55

## C12H16N2

isomer	relative enthalpy (kJ/mol)
C=C[C@H]1CCc2[nH]cnc2C[C@@H]1C=C	2
C=C[C@H]1CCc2[nH]cnc2C[C@H]1C=C	0